**Computed acidities of CC(=Cc1ccc(N)cc1)C(N)=O (isolated molecules, 298.15 K, ±0.02 eV)**

ion formed,atom,deprotonation enthalpy (eV)
CC(=Cc1ccc([NH-])cc1)C(N)=O,N,15.233
CC(=Cc1ccc(N)cc1)C([NH-])=O,N,15.484